Computed proton affinities of CC#CC(Br)CCN (isolated molecules, 298.15 K, ±0.5 kcal/mol):

ion formed: atom; proton affinity (kcal/mol)
- CC#CC(Br)CC[NH3+]: N; 223.5